**Ladder of single atoms of C, Cl and Mg, C6Cl6Mg5, calculated**

Start (Å):
C (-0.00, 0.04, -0.03); Cl (0.06, 1.83, 0.01); Mg (0.02, 3.77, -0.01); C (0.06, 5.58, 0.09); Cl (-0.00, 7.43, 0.04); Mg (-0.00, 9.30, 0.02); C (0.03, 11.17, -0.09); Cl (3.89, -0.01, 0.03); Mg (3.90, 1.92, 0.08); C (3.92, 3.69, 0.06); Cl (3.88, 5.53, -0.08); Mg (3.93, 7.35, -0.04); C (3.86, 9.20, 0.05); Cl (3.92, 11.11, 0.03); Mg (2.05, 2.08, 0.10); C (1.88, 5.93, -0.00); Cl (1.84, 9.46, -0.07)

Relaxed: C6Cl6Mg5
Energy released: 3162 kJ/mol, ±2%